Electron affinities of radicals (calculated, isolated molecules, 298.15 K, from a machine-learned potential, ±0.5 kcal/mol)

| radical | anion | electron affinity (kcal/mol) |
| --- | --- | --- |
| C=CCC1=C[C]1C=O | C=CCC1=C[C-]1C=O | 17.3 |
| N[CH]C(=O)C1CCCC1 | N[CH-]C(=O)C1CCCC1 | 27.4 |
| [NH]CC(=O)C1CCCC1 | [NH-]CC(=O)C1CCCC1 | 30.0 |
| N#Cc1nc(C[NH])cs1 | N#Cc1nc(C[NH-])cs1 | 35.8 |
| NCC(=O)[C]1CCCC1 | NCC(=O)[C-]1CCCC1 | 36.8 |
| C#CCC#C[CH]C(N)=O | C#CCC#C[CH-]C(N)=O | 44.7 |
| CN1CCC(C[O])C1 | CN1CCC(C[O-])C1 | 45.4 |
| C#CCC#C[CH]C#N | C#CCC#C[CH-]C#N | 47.7 |
| C#CCC#CCC([NH])=O | C#CCC#CCC([NH-])=O | 70.3 |
| [C]#CCC#CCC#N | [C-]#CCC#CCC#N | 75.6 |
| [C]#CCC#CCC(N)=O | [C-]#CCC#CCC(N)=O | 82.4 |
| [O]c1nonc1C=O | O=Cc1nonc1[O-] | 84.9 |